Calculated isomers of C10H11NO3 (isolated molecules, 298.15 K, ±0.2 kcal/mol)

isomer: enthalpy above the lowest of these (kcal/mol)
- O=C(COc1ccccc1)/N=C\CO: 1.8
- O=C(COc1ccccc1)/N=C/CO: 0.0